Bond lengths and angles of O=S(=O)(Nc1cccc2[nH]nnc12)c1cc[nH]c1, calculated (gas phase, atoms numbered as in the SMILES, hydrogens last):

| bond | length (Å) |
| --- | --- |
| O1=S2 | 1.425 |
| S2=O3 | 1.423 |
| S2-N4 | 1.654 |
| N4-C5 | 1.401 |
| C5:C6 | 1.382 |
| C6:C7 | 1.413 |
| C7:C8 | 1.381 |
| C8:C9 | 1.400 |
| C9:N10 | 1.360 |
| N10:N11 | 1.353 |
| N11:N12 | 1.291 |
| N12:C13 | 1.373 |
| S2-C14 | 1.726 |
| C14:C15 | 1.424 |
| C15:C16 | 1.369 |
| C16:N17 | 1.374 |
| N17:C18 | 1.359 |
| C13:C5 | 1.405 |
| C18:C14 | 1.375 |
| C13:C9 | 1.393 |

| angle | value (degrees) |
| --- | --- |
| O1-S2-O3 | 122.2 |
| O1-S2-N4 | 107.3 |
| O1-S2-C14 | 107.4 |
| O3-S2-N4 | 104.1 |
| O3-S2-C14 | 109.2 |
| N4-S2-C14 | 105.4 |
| S2-N4-C5 | 122.6 |
| N4-C5-C6 | 125.4 |
| N4-C5-C13 | 117.8 |
| C6-C5-C13 | 116.8 |
| C5-C6-C7 | 120.6 |
| C6-C7-C8 | 123.4 |
| C7-C8-C9 | 115.4 |
| C8-C9-N10 | 135.0 |